**Reaction enthalpies from bond strengths (calculated, isolated molecules, 298.15 K, bond dissociation enthalpies in kcal/mol, ±0.5 kcal/mol)**

CSCC(C)(C)O + OO -> CSCO + CC(C)(O)O: ΔH -59.5 kcal/mol
  broken: C-C in CSCC(C)(C)O 79.1, O-O in OO 50.1
  formed: C-O in CSCO 88.1, C-O in CC(C)(O)O 100.6

CSCC(C)(C)[N+](=O)[O-] + Cl -> CC(C)(Cl)[N+](=O)[O-] + CSC: ΔH 11.3 kcal/mol
  broken: C-C in CSCC(C)(C)[N+](=O)[O-] 75.8, Cl-H in Cl 103.0
  formed: C-Cl in CC(C)(Cl)[N+](=O)[O-] 74.0, C-H in CSC 93.5

C=CCC(C)CC + C -> C=C(C)CC(C)CC + [H][H]: ΔH 9.2 kcal/mol
  broken: C-H in C=CCC(C)CC 107.6, C-H in C 104.7
  formed: C-C in C=C(C)CC(C)CC 99.0, H-H in [H][H] 104.1

CCC(C)Br + O -> CO + CCCBr: ΔH 17.7 kcal/mol
  broken: C-C in CCC(C)Br 89.8, O-H in O 118.6
  formed: C-O in CO 91.8, C-H in CCCBr 98.9